# Effects of one substituent, computed (gas phase, 298.15 K, ±0.5 kcal/mol)

## Bond dissociation enthalpy

substituent	molecule	product	bond dissociation enthalpy (kcal/mol)
cyclopropyl	OOc1cccc(CC2CC2)c1	OOc1c[c]cc(CC2CC2)c1 + [H]	112.5
H	Cc1cccc(OO)c1	Cc1c[c]cc(OO)c1 + [H]	112.5
methoxy	COCc1cccc(OO)c1	COCc1c[c]cc(OO)c1 + [H]	112.6
acetyl	CC(=O)Cc1cccc(OO)c1	CC(=O)Cc1c[c]cc(OO)c1 + [H]	112.9
methoxycarbonyl	COC(=O)Cc1cccc(OO)c1	COC(=O)Cc1c[c]cc(OO)c1 + [H]	112.9
carboxy	O=C(O)Cc1cccc(OO)c1	O=C(O)Cc1c[c]cc(OO)c1 + [H]	113.0
bromo	OOc1cccc(CBr)c1	OOc1c[c]cc(CBr)c1 + [H]	113.1
methylsulfonyl	CS(=O)(=O)Cc1cccc(OO)c1	CS(=O)(=O)Cc1c[c]cc(OO)c1 + [H]	113.2

## Deprotonation enthalpy

substituent	molecule	product	deprotonation enthalpy (kcal/mol)
methylsulfonyl	CS(=O)(=O)NC(=S)NC(=O)O	CS(=O)(=O)NC(=S)[N-]C(=O)O	318.7
methylthio	CSNC(=S)NC(=O)O	CSNC(=S)[N-]C(=O)O	328.9
trimethylsilyl	C[Si](C)(C)NC(=S)NC(=O)O	C[Si](C)(C)NC(=S)[N-]C(=O)O	330.5
H	NC(=S)NC(=O)O	NC(=S)[N-]C(=O)O	333.7
ethyl	CCNC(=S)NC(=O)O	CCNC(=S)[N-]C(=O)O	335.2
methyl	CNC(=S)NC(=O)O	CNC(=S)[N-]C(=O)O	335.9

## Oxime formation with NO

substituent	molecule	product	reaction enthalpy (kcal/mol)
cyano	CC(=O)NCC(=O)c1cccc(C#N)c1	CC(=O)NCC(=NO)c1cccc(C#N)c1 + O	-11.0
methylsulfonyl	CC(=O)NCC(=O)c1cccc(S(C)(=O)=O)c1	CC(=O)NCC(=NO)c1cccc(S(C)(=O)=O)c1 + O	-10.7
acetamido	CC(=O)NCC(=O)c1cccc(NC(C)=O)c1	CC(=O)NCC(=NO)c1cccc(NC(C)=O)c1 + O	-10.4
mercapto	CC(=O)NCC(=O)c1cccc(S)c1	CC(=O)NCC(=NO)c1cccc(S)c1 + O	-10.2
bromo	CC(=O)NCC(=O)c1cccc(Br)c1	CC(=O)NCC(=NO)c1cccc(Br)c1 + O	-10.1
carboxy	CC(=O)NCC(=O)c1cccc(C(=O)O)c1	CC(=O)NCC(=NO)c1cccc(C(=O)O)c1 + O	-10.0
carbamoyl	CC(=O)NCC(=O)c1cccc(C(N)=O)c1	CC(=O)NCC(=NO)c1cccc(C(N)=O)c1 + O	-10.0
hydroxy	CC(=O)NCC(=O)c1cccc(O)c1	CC(=O)NCC(=NO)c1cccc(O)c1 + O	-9.9
cyclopropyl	CC(=O)NCC(=O)c1cccc(C2CC2)c1	CC(=O)NCC(=NO)c1cccc(C2CC2)c1 + O	-9.9
fluoro	CC(=O)NCC(=O)c1cccc(F)c1	CC(=O)NCC(=NO)c1cccc(F)c1 + O	-9.8
dimethylamino	CC(=O)NCC(=O)c1cccc(N(C)C)c1	CC(=O)NCC(=NO)c1cccc(N(C)C)c1 + O	-9.7
acetoxy	CC(=O)NCC(=O)c1cccc(OC(C)=O)c1	CC(=O)NCC(=NO)c1cccc(OC(C)=O)c1 + O	-9.5
vinyl	C=Cc1cccc(C(=O)CNC(C)=O)c1	C=Cc1cccc(C(CNC(C)=O)=NO)c1 + O	-9.3
ethyl	CCc1cccc(C(=O)CNC(C)=O)c1	CCc1cccc(C(CNC(C)=O)=NO)c1 + O	-9.3
H	CC(=O)NCC(=O)c1ccccc1	CC(=O)NCC(=NO)c1ccccc1 + O	-9.3
methyl	CC(=O)NCC(=O)c1cccc(C)c1	CC(=O)NCC(=NO)c1cccc(C)c1 + O	-9.2
methylthio	CSc1cccc(C(=O)CNC(C)=O)c1	CSc1cccc(C(CNC(C)=O)=NO)c1 + O	-9.2
isopropyl	CC(=O)NCC(=O)c1cccc(C(C)C)c1	CC(=O)NCC(=NO)c1cccc(C(C)C)c1 + O	-8.9
tert-butyl	CC(=O)NCC(=O)c1cccc(C(C)(C)C)c1	CC(=O)NCC(=NO)c1cccc(C(C)(C)C)c1 + O	-8.9
aminomethyl	CC(=O)NCC(=O)c1cccc(CN)c1	CC(=O)NCC(=NO)c1cccc(CN)c1 + O	-8.9